Computed isomers (isolated molecules, 298.15 K)

C6H11NO (±0.18 kcal/mol)

isomer: enthalpy above the lowest of these (kcal/mol)
C1C[C@H]2OCC[C@@H]2N1: 15.3
C1C[C@H]2OCC[C@H]2N1: 0.0

C5H8O5 (±0.5 kcal/mol)

O=C(OCO)OC[C@H]1CO1: 42.2
COC(=O)OCCC(=O)O: 0.0